Calculated forces (±0.009 eV/Å), one bond to hydrogen stretched or pressed. Atoms in the order of the SMILES, hydrogens last

molecule,bond,relaxed length (Å),length (Å),"force on H, away from its neighbour (eV/Å)",energy above the relaxed shape (eV)
CC/C=C(\O)CC1CC1,C1–H12,1.089,1.306,-3.930,0.524
C#C[C@@H]1C[C@@H]1/C=C/C(N)=O,C3–H12,1.080,0.951,6.616,0.375